Computed geometry and vibrations (isolated molecules, Å, at the energy minimum)

CS[C@]1(N)CCNCC[C@H]1C(C)(C)S(N)(=O)=O, C10H23N3O2S2

Frequencies (harmonic, cm-1): 63, 74, 86, 107, 145, 157, 161, 176, 198, 206, 219, 235, 242, 259, 285, 304, 309, 320, 337, 353, 372, 381, 393, 413, 424, 443, 480, 493, 519, 529, 557, 597, 608, 642, 686, 726, 745, 753, 835, 837, 866, 884, 892, 906, 917, 936, 959, 976, 980, 984, 1031, 1033, 1048, 1082, 1100, 1115, 1123, 1153, 1159, 1194, 1204, 1219, 1224, 1247, 1274, 1278, 1297, 1320, 1337, 1350, 1352, 1377, 1382, 1386, 1397, 1405, 1430, 1430, 1477, 1481, 1491, 1495, 1495, 1500, 1505, 1514, 1516, 1519, 1542, 1570, 1678, 2950, 2954, 3035, 3043, 3048, 3060, 3063, 3071, 3075, 3084, 3097, 3121, 3130, 3131, 3134, 3152, 3153, 3173, 3412, 3495, 3554, 3592, 3632
Zero-point energy: 9.476 eV
Entropy at 298.15 K (vibrations below 60 cm^-1 counted as 60): 564.8 J/(mol K)
Rotational constants (GHz): 0.576, 0.361, 0.281

40
CS[C@]1(N)CCNCC[C@H]1C(C)(C)S(N)(=O)=O C10H23N3O2S2
C 0.9270 0.7581 -2.6291
H -0.9436 2.1439 0.3582
C -0.1834 0.2915 -0.4292
N 0.7614 0.3863 1.8639
H -1.6548 1.1059 1.9090
O 2.8622 -0.7936 0.3846
C 1.8269 1.9479 -0.6258
H 1.6975 0.0960 1.6103
S 2.5201 -0.6043 -0.9954
H -1.4955 -0.4159 2.7478
H -0.8427 2.1433 -1.3704
H -3.6904 -0.0495 1.6390
H 0.4107 -2.2041 3.2890
H 0.9459 -3.6229 2.3855
H 2.7663 2.1155 -1.1495
N -2.8704 -0.2378 -0.3202
C -2.6010 1.1473 -0.6703
H 1.8836 -2.1225 2.2715
H -3.2081 1.8550 -0.0880
S -0.1180 -2.1293 0.9310
C -0.2318 -0.2449 1.0448
H 1.8129 -2.0517 -2.5341
H -2.8871 1.2659 -1.7153
H -3.7569 -0.5258 -0.7077
C -2.8422 -0.5063 1.1084
H 0.6071 0.1885 2.8426
C 1.1841 0.6438 -1.1171
H -2.9005 -1.5847 1.2477
C -1.5723 0.0300 1.7522
N 1.9634 -2.0299 -1.5375
H 1.2070 -2.3922 -0.9608
H 1.1626 2.7804 -0.8516
H 2.0050 1.9380 0.4438
H 0.2246 1.5618 -2.8330
H -0.6343 -0.4891 -1.0436
C 0.8838 -2.5369 2.3670
H 0.4997 -0.1615 -3.0307
O 3.5359 -0.1958 -1.9142
C -1.1079 1.5216 -0.5202
H 1.8534 0.9779 -3.1526

CS[C@]1(N)CCc2ccnc(CCO)c2C1, C12H18N2OS

Frequencies (harmonic, cm-1): 29, 44, 72, 83, 141, 163, 181, 198, 218, 228, 248, 265, 287, 315, 324, 357, 384, 435, 450, 483, 497, 509, 530, 597, 600, 626, 640, 711, 747, 750, 820, 846, 859, 865, 868, 896, 948, 956, 968, 976, 984, 996, 1022, 1070, 1081, 1089, 1107, 1112, 1162, 1189, 1204, 1213, 1224, 1255, 1259, 1271, 1286, 1314, 1342, 1348, 1361, 1368, 1388, 1397, 1405, 1447, 1461, 1464, 1474, 1478, 1484, 1491, 1500, 1508, 1511, 1618, 1639, 1660, 3016, 3020, 3021, 3039, 3041, 3042, 3060, 3077, 3078, 3092, 3098, 3126, 3142, 3174, 3191, 3493, 3581, 3732
Zero-point energy: 7.892 eV
Entropy at 298.15 K (vibrations below 60 cm^-1 counted as 60): 521.8 J/(mol K)
Rotational constants (GHz): 0.747, 0.331, 0.276

34
CS[C@]1(N)CCc2ccnc(CCO)c2C1 C12H18N2OS
H -0.2422 1.7322 3.4125
C -1.6056 0.0129 1.4642
C 0.9416 0.1476 -1.3788
C 0.4420 -2.5268 -1.2873
H -0.2542 1.4701 0.6335
H 1.6634 1.9780 -0.5415
C -0.8887 0.6545 0.2830
C 1.2351 1.6253 -1.4848
C -0.3404 -1.6866 -0.4954
H -1.9793 -3.0076 -0.1768
H 0.2735 -3.5954 -1.2853
H 1.7780 1.6264 -3.5636
C -1.4056 -2.2742 0.3916
C -2.3455 -1.2297 0.9795
H -0.9071 -2.8243 1.1929
H -2.1325 1.8409 2.2065
C -0.0811 -0.3188 -0.5342
H -2.9216 -1.6585 1.8015
O 3.4862 1.4640 -2.4054
C 1.4413 -1.9823 -2.0679
H 0.2967 2.1689 -1.6252
H 3.3640 0.5064 -2.4200
H 2.2892 3.0632 -2.6731
H 1.0505 0.7140 4.0446
C 0.4568 0.9362 3.1612
H 1.1242 1.2579 2.3650
H 2.0711 -2.6123 -2.6822
S -0.4044 -0.5854 2.7387
C 2.1891 1.9806 -2.6136
N -2.5736 0.9602 1.9738
H -3.0583 -0.8870 0.2269
N 1.6938 -0.6694 -2.1202
H -2.9965 0.6027 2.8217
H -1.6599 1.1165 -0.3420

CS[C@]1(N)CN(/C=N/O/C=N/O)C[C@@]1(F)CC(=O)Br, C9H14BrFN4O3S

Frequencies (harmonic, cm-1): 13, 22, 35, 42, 52, 54, 76, 91, 113, 132, 152, 184, 191, 196, 211, 220, 238, 281, 284, 321, 326, 333, 336, 338, 364, 376, 384, 410, 452, 484, 515, 534, 589, 603, 663, 730, 756, 811, 840, 889, 910, 922, 938, 943, 961, 968, 972, 978, 986, 1000, 1024, 1040, 1117, 1130, 1160, 1183, 1221, 1236, 1243, 1278, 1288, 1296, 1318, 1337, 1360, 1365, 1384, 1403, 1433, 1447, 1450, 1474, 1490, 1501, 1512, 1670, 1689, 1717, 1865, 3053, 3059, 3063, 3065, 3108, 3117, 3129, 3148, 3159, 3178, 3187, 3498, 3581, 3861
Zero-point energy: 6.699 eV
Entropy at 298.15 K (vibrations below 60 cm^-1 counted as 60): 649.8 J/(mol K)
Rotational constants (GHz): 0.300, 0.124, 0.094

33
CS[C@]1(N)CN(/C=N/O/C=N/O)C[C@@]1(F)CC(=O)Br C9H14BrFN4O3S
H 2.9051 2.4178 2.2381
H -1.9239 -1.6112 1.5418
S 0.6746 3.1694 1.6427
C 0.1135 1.6888 0.7415
N -1.0001 2.0854 -0.1003
H 0.3405 0.4071 2.4725
O -3.4753 -5.7239 -2.2101
H -4.2128 -6.3197 -2.0704
Br 3.2938 2.3709 -3.5914
H 2.1531 3.5185 3.4137
C 1.1595 0.9963 -0.1625
C 1.9915 2.6574 2.7684
H -0.1228 -0.3013 -1.3371
N -1.3628 -2.3430 -0.3157
H -0.7748 2.9190 -0.6299
H -1.8010 2.3136 0.4750
H 0.7284 2.0441 -1.9940
F 2.2934 0.7736 0.6191
C 2.6021 1.1402 -2.2265
H 1.9977 2.7731 -1.0160
O -2.4515 -3.2260 -0.0548
C -1.2547 -1.5506 0.6902
H -1.8631 -3.9868 -1.8965
C -0.3354 0.5283 1.6266
N -0.2709 -0.6215 0.7355
C -2.5797 -4.0810 -1.0906
C 1.5833 1.8226 -1.3542
C 0.5222 -0.3519 -0.4574
H -1.3444 0.6935 2.0027
O 2.9724 0.0209 -2.1837
N -3.5228 -4.9278 -1.0422
H 1.2813 -1.1133 -0.6188
H 1.6837 1.8173 3.3843

CS[C@]1(N)CN(/C=N\O/C=N/O)C[C@]1(F)CC(=O)Br, C9H14BrFN4O3S

Frequencies (harmonic, cm-1): 14, 28, 36, 46, 58, 68, 79, 84, 93, 133, 151, 185, 195, 206, 236, 246, 269, 275, 290, 310, 332, 342, 352, 359, 370, 374, 425, 459, 484, 504, 540, 545, 580, 624, 681, 734, 774, 816, 829, 843, 889, 894, 916, 922, 940, 944, 978, 986, 991, 1017, 1038, 1062, 1097, 1154, 1168, 1189, 1207, 1225, 1246, 1251, 1275, 1288, 1321, 1335, 1359, 1368, 1370, 1391, 1417, 1434, 1445, 1472, 1481, 1509, 1526, 1639, 1711, 1721, 1852, 3029, 3038, 3057, 3075, 3126, 3127, 3145, 3156, 3159, 3184, 3188, 3508, 3605, 3859
Zero-point energy: 6.711 eV
Entropy at 298.15 K (vibrations below 60 cm^-1 counted as 60): 641.9 J/(mol K)
Rotational constants (GHz): 0.669, 0.103, 0.097

33
CS[C@]1(N)CN(/C=N\O/C=N/O)C[C@]1(F)CC(=O)Br C9H14BrFN4O3S
H 1.6852 -0.1181 -0.4141
H 2.1642 -3.9591 2.1723
C 0.4745 -0.7684 2.0320
H 0.7269 0.5487 -3.1033
H -1.5799 -1.8912 -0.7716
H -0.2442 1.7011 1.9342
O 2.8897 -5.5601 0.5342
H 3.0560 -5.9969 -0.3026
H -2.0702 2.7497 -0.8974
H 1.5399 1.6187 -2.1470
N 0.0340 -0.1421 0.9099
H -0.6381 3.5177 -1.5406
H 0.4450 -1.3041 -0.8278
O 1.2126 -2.5704 0.9516
Br -2.0035 5.7725 -0.3144
H 0.2801 -0.2522 2.9638
H -2.5137 -0.7073 0.1753
N 2.1899 -4.4043 0.1259
C 1.9050 -3.7134 1.1502
C -1.1960 4.1421 0.4143
C -0.6037 1.1696 1.0566
C -1.0635 3.0798 -0.6386
C -2.2805 -1.0630 -0.8235
C 0.6094 -0.3102 -0.4281
C -0.2153 1.9080 -0.2060
H -3.1970 -1.4102 -1.2968
F 1.0891 2.3954 -0.0112
S -1.7008 0.2510 -1.9156
N 0.6243 1.2776 -2.4107
O -0.9114 4.0768 1.5601
C -0.0785 0.7817 -1.2509
N 1.0625 -1.8996 2.1995
H -1.6917 1.0802 1.1205

CS[C@]1(N)N[C@](Br)(C(N)=O)CC[C@@H]1CO, C8H16BrN3O2S

Frequencies (harmonic, cm-1): 56, 64, 82, 103, 112, 122, 128, 142, 155, 179, 222, 233, 274, 280, 300, 315, 327, 369, 386, 401, 442, 450, 481, 489, 506, 520, 554, 627, 680, 701, 739, 747, 794, 802, 823, 889, 921, 960, 965, 981, 987, 1002, 1031, 1093, 1109, 1118, 1124, 1132, 1165, 1216, 1236, 1260, 1308, 1341, 1355, 1364, 1371, 1388, 1399, 1410, 1418, 1431, 1466, 1471, 1494, 1498, 1510, 1524, 1636, 1656, 1776, 3038, 3045, 3052, 3058, 3063, 3088, 3093, 3130, 3142, 3165, 3479, 3507, 3560, 3584, 3707, 3797
Zero-point energy: 6.950 eV
Entropy at 298.15 K (vibrations below 60 cm^-1 counted as 60): 550.8 J/(mol K)
Rotational constants (GHz): 0.639, 0.305, 0.280

31
CS[C@]1(N)N[C@](Br)(C(N)=O)CC[C@@H]1CO C8H16BrN3O2S
H -1.0946 0.8125 3.6480
N 0.6750 -0.8697 0.2384
H -2.1578 -0.0425 -0.9518
H -0.9613 -1.5531 2.1745
H 2.0731 -3.0841 -3.2352
C 0.2138 2.2962 0.0304
H -0.2590 3.0192 -0.6350
O 1.4517 1.9668 -0.5699
O 2.3563 -2.5475 -0.8391
C -0.2073 -0.0411 1.0621
H 1.9531 1.4618 0.0774
H -0.6790 -0.6263 -2.7844
C -0.2057 1.4053 3.4570
H -1.9221 -1.1225 0.9396
N 1.4376 -2.3769 -2.9077
H 0.5476 -2.3300 -3.3710
H -0.4765 2.3583 3.0082
C -0.2404 -0.1938 -1.8893
H -1.6004 1.5255 0.7837
H 0.3266 1.5882 4.3871
C -1.2891 0.5972 -1.1184
C 1.4731 -2.1511 -1.5706
H -1.6286 1.4396 -1.7220
H 1.2687 -1.5302 0.7291
C 0.3524 -1.2715 -1.0159
S 0.9245 0.4805 2.4048
C -0.7548 1.1267 0.2181
Br -1.2291 -2.8342 -1.0259
H 0.5865 0.4585 -2.1748
H 0.3808 2.7906 0.9894
N -1.3152 -0.7525 1.6633

CS[C@]1(N)N[C@@](Br)(C(N)=O)CC[C@@H]1CO, C8H16BrN3O2S

Frequencies (harmonic, cm-1): 52, 61, 84, 94, 115, 140, 151, 166, 170, 209, 212, 235, 240, 264, 286, 303, 312, 357, 377, 411, 437, 451, 471, 493, 513, 535, 555, 586, 620, 677, 683, 745, 752, 802, 853, 923, 943, 967, 978, 990, 1007, 1037, 1070, 1095, 1108, 1121, 1126, 1162, 1195, 1211, 1254, 1268, 1288, 1310, 1323, 1346, 1358, 1383, 1394, 1397, 1407, 1462, 1472, 1476, 1492, 1498, 1518, 1526, 1636, 1650, 1777, 3011, 3014, 3028, 3044, 3048, 3059, 3093, 3126, 3143, 3152, 3479, 3550, 3578, 3583, 3698, 3855
Zero-point energy: 6.946 eV
Entropy at 298.15 K (vibrations below 60 cm^-1 counted as 60): 549.0 J/(mol K)
Rotational constants (GHz): 0.647, 0.312, 0.292

31
CS[C@]1(N)N[C@@](Br)(C(N)=O)CC[C@@H]1CO C8H16BrN3O2S
H 1.3922 2.3419 -1.5034
Br -0.9125 0.9214 -2.6238
H -2.5588 -1.0539 0.8858
H 1.5301 3.7919 -0.4945
H 1.7149 0.6993 2.3799
C 0.6568 -1.4203 -2.5584
N 0.8723 -0.2430 -0.5288
H -0.4292 1.0280 4.3327
O -0.1188 0.4642 3.6227
C 0.5959 0.3995 0.7346
H 0.3068 -2.4963 -4.2056
N -0.1483 -2.1460 -3.3799
H 2.0849 -0.6753 1.5763
H -2.1195 0.4412 0.0592
C -1.1390 0.3894 2.6338
O 1.8669 -1.4090 -2.6407
H -0.9335 -2.3199 -0.4779
H -0.2209 -1.2886 1.7098
H 2.4829 2.3526 -0.0772
H -1.9871 -0.1907 3.0093
C -0.6035 -0.3101 1.3983
H -2.0572 -1.4497 -1.5259
C -1.2590 -1.3256 -0.7993
S 0.1838 2.1925 0.5745
H -1.5004 1.3876 2.3742
C 1.5405 2.7048 -0.4889
H -1.0927 -1.8247 -3.5037
N 1.8490 0.3047 1.4578
H 1.7975 -0.0807 -0.9047
C -0.0554 -0.6614 -1.4350
C -1.7385 -0.5240 0.3991